Distorted molecules, calculated positions (nm) and forces (kJ/mol/nm, ±9). Atoms in the order of the SMILES, hydrogens last

CCC(=O)O/N=C/F

Energy above the relaxed shape: 75.7 kJ/mol

atom x y z Fx Fy Fz
C1 0.0321 -0.1880 -0.1659 -2 25 -16
C2 0.0407 -0.0462 -0.1127 -4 -20 -1
C3 -0.0188 -0.0343 0.0250 53 311 -2
O4 -0.0672 -0.1214 0.0901 -40 -108 47
O5 -0.0084 0.0970 0.0656 19 -292 -173
N6 -0.0619 0.1169 0.1944 146 -631 -653
C7 -0.0469 0.2388 0.2232 3322 -2840 -8789
F8 -0.0851 0.2752 0.3266 -3683 3743 10065
H9 0.0762 -0.1937 -0.2652 -2 -6 -1
H10 -0.0715 -0.2207 -0.1720 8 -5 2
H11 0.0847 -0.2570 -0.1005 0 -10 4
H12 0.1440 -0.0116 -0.1070 1 -2 -6
H13 -0.0113 0.0245 -0.1775 4 -10 2
H14 -0.0014 0.3155 0.1619 177 -153 -479

O=C1NC(=O)[C@H](C(F)F)[C@H]1CCO

Energy above the relaxed shape: 1107.2 kJ/mol

atom x y z Fx Fy Fz
O1 -0.1454 0.1582 -0.1822 1561 -2629 2822
C2 -0.0715 0.0681 -0.1318 1100 2771 -5158
N3 0.0471 0.0368 -0.2176 -2309 -7564 7879
C4 0.1448 -0.0857 -0.1670 -5108 7548 2850
O5 0.2556 -0.0957 -0.2023 944 -1635 -599
C6 0.0718 -0.0754 -0.0119 -890 -5873 -722
C7 0.0851 -0.2300 0.0269 -14931 3996 1680
F8 0.0153 -0.2657 0.1523 2669 1194 -1926
F9 -0.0333 -0.3001 -0.0593 3504 1368 836
C10 -0.0803 -0.0135 0.0001 9070 -10595 -18156
C11 -0.1233 0.0510 0.0922 1963 6732 15370
C12 -0.0117 0.1545 0.1524 -6310 -3690 7331
O13 0.0502 0.2230 0.0721 1505 7858 -9490
H14 0.0841 0.0818 -0.2851 2052 4301 -5848
H15 0.1323 -0.0342 0.0581 2422 1914 1406
H16 0.1666 -0.2715 0.0159 7643 -4487 -999
H17 -0.1297 -0.1013 -0.0434 -849 -37 631
H18 -0.1523 -0.0057 0.1720 -749 -1423 2333
H19 -0.1993 0.0965 0.0634 -6567 4579 -2022
H20 -0.0737 0.2250 0.2194 505 -1332 12
H21 0.0624 0.1016 0.2197 -866 112 -605
H22 -0.0321 0.2957 0.0113 3645 -3106 2374

O=C/C(C[C@H]1CO1)=N/O

Energy above the relaxed shape: 349.3 kJ/mol

atom x y z Fx Fy Fz
O1 0.2504 0.0181 0.0132 2413 704 -847
C2 0.1897 0.0052 0.1139 -3275 -1117 -1871
C3 0.0498 -0.0466 0.0992 -84 279 1153
C4 -0.0169 -0.0679 -0.0280 2388 -7719 -4113
C5 -0.0888 0.0355 -0.0956 412 3558 -1027
C6 -0.0088 0.1429 -0.1786 3755 -10341 1487
O7 -0.1012 0.0477 -0.2351 662 -1164 -226
N8 -0.0051 -0.0619 0.2136 -2932 -786 -1373
O9 -0.1574 -0.1055 0.1775 2019 617 3965
H10 0.2022 0.0323 0.2129 1657 787 2130
H11 0.0659 -0.1172 -0.1212 -1541 1956 2714
H12 -0.0681 -0.1846 -0.0251 479 3424 326
H13 -0.1725 0.0736 -0.0425 -745 329 311
H14 -0.0507 0.2237 -0.1816 -3457 8960 -205
H15 0.1030 0.1218 -0.1907 -1850 499 -37
H16 -0.1815 -0.1109 0.2770 102 17 -2388